**Conformers of O=[N+]([O-])c1ccc([C@@H]2C[C@H]2c2ccco2)cc1, calculated (gas phase, atoms numbered as in the SMILES, hydrogens last, ±0.004 eV)**

conformer: shape, ΔE (eV)
1: O1-N2-C4-C5 1°; C6-C7-C8-C9 30°; C9-C10-C11-C12 -151°, 0.000
2: O1-N2-C4-C5 1°; C6-C7-C8-C9 -148°; C9-C10-C11-C12 -19°, 0.025
3: O1-N2-C4-C5 -1°; C6-C7-C8-C9 143°; C9-C10-C11-C12 -151°, 0.048
4: O1-N2-C4-C5 -1°; C6-C7-C8-C9 124°; C9-C10-C11-C12 -22°, 0.072